Reaction enthalpies from bond strengths, calculated (gas phase, 298.15 K, bond dissociation enthalpies in kcal/mol, ±0.6 kcal/mol):

COCC(=O)N(C)CC(F)(F)F + O (water) -> CN(CC(F)(F)F)C(=O)O + COC (dimethyl ether); broken C-C in COCC(=O)N(C)CC(F)(F)F 81.8, O-H in O (water) 118.6; formed C-O in CN(CC(F)(F)F)C(=O)O 108.7, C-H in COC (dimethyl ether) 96.1; ΔH 200.4 - 204.8 = -4.4 kcal/mol

COCC(=O)N(C)CC(N)=O + C (methane) -> COCC(=O)N(C)C + CC(N)=O (acetamide); broken N-C in COCC(=O)N(C)CC(N)=O 89.0, C-H in C (methane) 104.7; formed N-C in COCC(=O)N(C)C 89.0, C-H in CC(N)=O (acetamide) 98.5; ΔH 193.7 - 187.5 = 6.2 kcal/mol